**Electron affinities of radicals (computed, isolated molecules, 298.15 K, from a machine-learned potential, ±0.5 kcal/mol)**

{"radical": "CCOC(=O)[N]CO", "anion": "CCOC(=O)[N-]CO", "electron_affinity_kcal_per_mol": 67.9}
{"radical": "CCOC(=O)NC[O]", "anion": "CCOC(=O)NC[O-]", "electron_affinity_kcal_per_mol": 56.2}
{"radical": "COP([O])(=O)OCc1ccc(C#N)cc1", "anion": "COP(=O)([O-])OCc1ccc(C#N)cc1", "electron_affinity_kcal_per_mol": 108.4}
{"radical": "[CH2]C(=O)OCCC(C)C(C)(C)C", "anion": "[CH2-]C(=O)OCCC(C)C(C)(C)C", "electron_affinity_kcal_per_mol": 42.6}